Conformers, computed (isolated molecules, atoms numbered as in the SMILES, hydrogens last, from a machine-learned potential, ±0.004 eV)

O=C(Nc1cccc(B(O)O)n1)[C@H]1Cc2cnccc21:

{"conformer": "1", "shape": "O1-C2-N3-C4 -1°; C2-N3-C4-C5 0°; C7-C8-B9-O10 0°; C8-B9-O10-H25 180°; C8-B9-O11-H26 0°; hydrogen bond O11-H···N12 2.26 Å", "energy_above_the_lowest_ev": 0.000}
{"conformer": "2", "shape": "O1-C2-N3-C4 -3°; C2-N3-C4-C5 3°; C7-C8-B9-O10 179°; C8-B9-O10-H25 0°; C8-B9-O11-H26 -180°; hydrogen bond O10-H···N12 2.26 Å", "energy_above_the_lowest_ev": 0.030}
{"conformer": "3", "shape": "O1-C2-N3-C4 -2°; C2-N3-C4-C5 2°; C7-C8-B9-O10 1°; C8-B9-O10-H25 0°; C8-B9-O11-H26 0°; hydrogen bond O11-H···N12 2.21 Å", "energy_above_the_lowest_ev": 0.169}
{"conformer": "4", "shape": "O1-C2-N3-C4 -2°; C2-N3-C4-C5 0°; C7-C8-B9-O10 179°; C8-B9-O10-H25 0°; C8-B9-O11-H26 0°; hydrogen bond O10-H···N12 2.20 Å", "energy_above_the_lowest_ev": 0.198}
{"conformer": "5", "shape": "O1-C2-N3-C4 2°; C2-N3-C4-C5 -1°; C7-C8-B9-O10 2°; C8-B9-O10-H25 1°; C8-B9-O11-H26 0°; hydrogen bond O11-H···N12 2.21 Å", "energy_above_the_lowest_ev": 0.208}

CS[C@]1(Br)CC[C@H]2[C@H](C(=O)CC(C)=O)CN[C@]21CS(N)(=O)=O:

{"conformer": "1", "shape": "C1-S2-C3-Br4 -62°; C7-C8-C9-O10 -132°; C8-C9-C11-C12 -110°; C9-C11-C12-C13 -68°; N16-C17-C18-S19 -77°; hydrogen bond N20-H···O14 1.89 Å", "energy_above_the_lowest_ev": 0.000}
{"conformer": "2", "shape": "C1-S2-C3-Br4 71°; C7-C8-C9-O10 -40°; C8-C9-C11-C12 -71°; C9-C11-C12-C13 -177°; N16-C17-C18-S19 53°; hydrogen bond N16-H···O22 2.06 Å", "energy_above_the_lowest_ev": 0.065}
{"conformer": "3", "shape": "C1-S2-C3-Br4 68°; C7-C8-C9-O10 29°; C8-C9-C11-C12 -160°; C9-C11-C12-C13 59°; N16-C17-C18-S19 -47°", "energy_above_the_lowest_ev": 0.158}
{"conformer": "4", "shape": "C1-S2-C3-Br4 66°; C7-C8-C9-O10 -58°; C8-C9-C11-C12 66°; C9-C11-C12-C13 -178°; N16-C17-C18-S19 57°; hydrogen bond N16-H···O21 2.18 Å", "energy_above_the_lowest_ev": 0.174}
{"conformer": "5", "shape": "C1-S2-C3-Br4 -65°; C7-C8-C9-O10 136°; C8-C9-C11-C12 -154°; C9-C11-C12-C13 -83°; N16-C17-C18-S19 -45°; hydrogen bond N16-H···O21 2.21 Å", "energy_above_the_lowest_ev": 0.187}

CS[C@]1(Br)CC[C@H]2[C@H](C(=O)CC(C)=O)CN[C@@]21CS(N)(=O)=O:

{"conformer": "1", "shape": "C1-S2-C3-Br4 -49°; C7-C8-C9-O10 -71°; C8-C9-C11-C12 69°; C9-C11-C12-C13 -172°; N16-C17-C18-S19 155°", "energy_above_the_lowest_ev": 0.000}
{"conformer": "2", "shape": "C1-S2-C3-Br4 59°; C7-C8-C9-O10 -105°; C8-C9-C11-C12 -122°; C9-C11-C12-C13 -80°; N16-C17-C18-S19 68°", "energy_above_the_lowest_ev": 0.051}
{"conformer": "3", "shape": "C1-S2-C3-Br4 -52°; C7-C8-C9-O10 -8°; C8-C9-C11-C12 -79°; C9-C11-C12-C13 -165°; N16-C17-C18-S19 -32°", "energy_above_the_lowest_ev": 0.056}

CS[C@]1(Br)CC[C@H]2[C@@H](C(=O)CC(C)=O)CN[C@]21CS(N)(=O)=O:

{"conformer": "1", "shape": "C1-S2-C3-Br4 64°; C7-C8-C9-O10 118°; C8-C9-C11-C12 -7°; C9-C11-C12-C13 -82°; N16-C17-C18-S19 -53°; hydrogen bond N20-H···N16 2.11 Å", "energy_above_the_lowest_ev": 0.000}
{"conformer": "2", "shape": "C1-S2-C3-Br4 69°; C7-C8-C9-O10 -21°; C8-C9-C11-C12 -93°; C9-C11-C12-C13 -171°; N16-C17-C18-S19 -39°", "energy_above_the_lowest_ev": 0.005}
{"conformer": "3", "shape": "C1-S2-C3-Br4 69°; C7-C8-C9-O10 -23°; C8-C9-C11-C12 -93°; C9-C11-C12-C13 -177°; N16-C17-C18-S19 52°; hydrogen bond N16-H···O21 2.02 Å", "energy_above_the_lowest_ev": 0.125}
{"conformer": "4", "shape": "C1-S2-C3-Br4 67°; C7-C8-C9-O10 127°; C8-C9-C11-C12 -62°; C9-C11-C12-C13 -96°; N16-C17-C18-S19 64°", "energy_above_the_lowest_ev": 0.174}
{"conformer": "5", "shape": "C1-S2-C3-Br4 -42°; C7-C8-C9-O10 -18°; C8-C9-C11-C12 -93°; C9-C11-C12-C13 -173°; N16-C17-C18-S19 -59°", "energy_above_the_lowest_ev": 0.178}

CS[C@]1(Br)CC[C@H]2[C@@H](C(=O)CC(C)=O)CN[C@@]21CS(N)(=O)=O:

{"conformer": "1", "shape": "C1-S2-C3-Br4 58°; C7-C8-C9-O10 -5°; C8-C9-C11-C12 -106°; C9-C11-C12-C13 -69°; N16-C17-C18-S19 -8°; hydrogen bond N20-H···N16 2.18 Å", "energy_above_the_lowest_ev": 0.000}
{"conformer": "2", "shape": "C1-S2-C3-Br4 67°; C7-C8-C9-O10 -12°; C8-C9-C11-C12 77°; C9-C11-C12-C13 165°; N16-C17-C18-S19 -6°; hydrogen bond N16-H···O21 2.26 Å", "energy_above_the_lowest_ev": 0.035}
{"conformer": "3", "shape": "C1-S2-C3-Br4 -57°; C7-C8-C9-O10 -16°; C8-C9-C11-C12 -110°; C9-C11-C12-C13 -167°; N16-C17-C18-S19 -38°; hydrogen bond N16-H···O21 2.12 Å; hydrogen bond N20-H···O14 2.07 Å", "energy_above_the_lowest_ev": 0.065}
{"conformer": "4", "shape": "C1-S2-C3-Br4 67°; C7-C8-C9-O10 -13°; C8-C9-C11-C12 164°; C9-C11-C12-C13 -73°; N16-C17-C18-S19 -8°", "energy_above_the_lowest_ev": 0.073}

CCO[C@H](F)[Si@](C)(C[C@@H](C)Sc1ccccn1)C1CCC1:

{"conformer": "1", "shape": "C1-C2-O3-C4 -81°; C2-O3-C4-F5 -69°; O3-C4-Si6-C7 69°; C4-Si6-C8-C9 -77°; Si6-C8-C9-C10 78°", "energy_above_the_lowest_ev": 0.000}
{"conformer": "2", "shape": "C1-C2-O3-C4 -86°; C2-O3-C4-F5 -74°; O3-C4-Si6-C7 -164°; C4-Si6-C8-C9 -78°; Si6-C8-C9-C10 70°", "energy_above_the_lowest_ev": 0.003}
{"conformer": "3", "shape": "C1-C2-O3-C4 -174°; C2-O3-C4-F5 -70°; O3-C4-Si6-C7 56°; C4-Si6-C8-C9 49°; Si6-C8-C9-C10 -76°", "energy_above_the_lowest_ev": 0.036}
{"conformer": "4", "shape": "C1-C2-O3-C4 91°; C2-O3-C4-F5 -71°; O3-C4-Si6-C7 -69°; C4-Si6-C8-C9 63°; Si6-C8-C9-C10 -65°", "energy_above_the_lowest_ev": 0.075}